Computed positions (Å), a relaxed molecule. Atoms in no particular order

{"atoms": ["H", "O", "H", "C", "C", "O", "O", "H", "C", "H", "C", "H", "H", "C", "H", "C", "H", "H", "C", "H", "C", "H", "H", "H", "C", "C", "H", "H", "C", "H"],
 "positions": [[0.11, -6.56, -0.77], [-0.16, -6.13, 0.05], [-2.21, -2.21, 1.58], [-1.3, -1.79, 1.19], [0.63, 2.46, -0.11], [0.5, -4.36, -1.15], [-1.42, -0.45, 1.05], [0.43, -4.34, 1.88], [-1.71, 2.25, 0.75], [0.66, -2.14, 0.48], [-0.28, -4.03, 1.11], [0.29, 1.91, -2.2], [1.32, 4.15, -2.62], [-0.24, -2.55, 0.9], [1.47, 2.35, 0.58], [-0.54, 1.69, 0.41], [-0.5, 4.14, -0.92], [-2.52, 1.65, 1.13], [1.49, 3.66, -1.67], [1.92, 1.43, -1.68], [-0.29, 0.22, 0.53], [-1.85, 3.32, 0.66], [2.51, 3.84, -1.35], [-0.04, -0.19, -0.46], [1.13, 2.16, -1.55], [0.06, -4.81, -0.13], [-1.26, -4.36, 1.47], [0.58, 0.05, 1.18], [0.49, 3.94, -0.52], [0.74, 4.7, 0.21]]}

SMILES: C=C(CO/C=C/CC(=O)O)C1CCC1